Tautomeric equilibria, calculated (isolated molecules, 298.15 K, ±1.5 kJ/mol)

tautomer A,tautomer B,ΔH (A to B) (kJ/mol),ΔG (A to B) (kJ/mol)
C=C(O)CC(O)CCl,CC(=O)CC(O)CCl,-47.1,-51.7
CC(O)=CC(O)CCl,CC(=O)CC(O)CCl,-36.8,-40.3
C=C(O)CC(O)CF,CC(=O)CC(O)CF,-45.2,-48.3
CC(O)=CC(O)CF,CC(=O)CC(O)CF,-34.3,-36.2
C=C(O)CC(O)CS,CC(=O)CC(O)CS,-46.0,-50.4
CC(O)=CC(O)CS,CC(=O)CC(O)CS,-37.6,-40.6
C=C(O)CC(O)S(C)(=O)=O,CC(=O)CC(O)S(C)(=O)=O,-60.1,-58.5
CC(O)=CC(O)S(C)(=O)=O,CC(=O)CC(O)S(C)(=O)=O,-34.7,-35.2
C=C(O)CC(O)[SiH3],CC(=O)CC(O)[SiH3],-54.9,-58.1
CC(O)=CC(O)[SiH3],CC(=O)CC(O)[SiH3],-38.4,-42.1
C=C(O)CC(O)c1ccc(C)cc1,CC(=O)CC(O)c1ccc(C)cc1,-49.6,-52.6
CC(O)=CC(O)c1ccc(C)cc1,CC(=O)CC(O)c1ccc(C)cc1,-42.2,-45.0
C=C(O)CC(O)c1cccs1,CC(=O)CC(O)c1cccs1,-50.8,-55.9
CC(O)=CC(O)c1cccs1,CC(=O)CC(O)c1cccs1,-42.6,-45.6
CC(O)=CCC(O)O,CC(=O)CCC(O)O,-34.3,-37.7
C=C(O)CCC(O)O,CC(=O)CCC(O)O,-58.2,-61.3